# Electron affinities of radicals (calculated, gas phase, 298.15 K, machine-learned potential, ±1.8 kJ/mol)

radical	anion	electron affinity (kJ/mol)
CN(CF)C(=O)[CH]Br	CN(CF)C(=O)[CH-]Br	212.2
N#CC1=CC=C[N]1	N#Cc1ccc[n-]1	299.6
CSC[C](N)C#N	CSC[C-](N)C#N	122.2
CSCC([NH])C#N	CSCC([NH-])C#N	189.1
C=Cc1nc([O])co1	C=Cc1nc([O-])co1	204.6
[NH]C=CC(F)C=O	[NH-]C=CC(F)C=O	219.7
NC=C[C](F)C=O	NC=C[C-](F)C=O	149.3